# Conformers of NCNC(=S)N[C@@H]1CO1 (calculated, gas phase, atoms numbered as in the SMILES, hydrogens last, ±0.1 kcal/mol)

| conformer | shape | energy above the lowest (kcal/mol) |
| --- | --- | --- |
| 1 | H10-N1-C2-N3 64°; N1-C2-N3-C4 -76°; C2-N3-C4-S5 3°; N3-C4-N6-C7 -23°; C4-N6-C7-C8 148°; hydrogen bond N3-H···O9 2.24 Å | 0.00 |
| 2 | H10-N1-C2-N3 -65°; N1-C2-N3-C4 -74°; C2-N3-C4-S5 -153°; N3-C4-N6-C7 -174°; C4-N6-C7-C8 -167°; hydrogen bond N6-H···N1 2.04 Å | 0.90 |
| 3 | H10-N1-C2-N3 -174°; N1-C2-N3-C4 71°; C2-N3-C4-S5 159°; N3-C4-N6-C7 -174°; C4-N6-C7-C8 -93°; hydrogen bond N6-H···N1 2.07 Å | 1.11 |
| 4 | H10-N1-C2-N3 62°; N1-C2-N3-C4 -72°; C2-N3-C4-S5 -3°; N3-C4-N6-C7 178°; C4-N6-C7-C8 -98° | 1.73 |
| 5 | H10-N1-C2-N3 57°; N1-C2-N3-C4 72°; C2-N3-C4-S5 4°; N3-C4-N6-C7 -174°; C4-N6-C7-C8 -105° | 1.95 |

18
NCNC(=S)N[C@@H]1CO1 conformer 1, 0.00 kcal/mol
N -0.940 2.362 1.881
C -0.976 2.090 0.472
N -0.440 0.790 0.057
C 0.880 0.537 0.011
S 2.064 1.613 0.466
N 1.205 -0.710 -0.463
C 0.294 -1.791 -0.411
C 0.332 -2.802 -1.459
O -0.709 -1.820 -1.429
H 0.023 2.397 2.190
H -1.413 1.637 2.403
H -0.409 2.866 -0.039
H -2.006 2.113 0.123
H -1.054 0.162 -0.437
H 2.190 -0.912 -0.433
H -0.098 -2.042 0.569
H 1.043 -2.677 -2.264
H 0.015 -3.811 -1.237

18
NCNC(=S)N[C@@H]1CO1 conformer 2, 0.90 kcal/mol
N 1.639 0.763 1.292
C 1.520 -0.691 1.333
N 1.441 -1.225 -0.009
C 0.316 -1.120 -0.787
S -0.002 -2.237 -1.975
N -0.440 -0.038 -0.498
C -1.700 0.220 -1.078
C -2.316 1.529 -0.921
O -2.780 0.398 -0.165
H 2.513 1.029 0.857
H 1.627 1.144 2.229
H 2.364 -1.189 1.814
H 0.615 -0.925 1.900
H 1.948 -2.073 -0.194
H -0.037 0.642 0.138
H -1.905 -0.409 -1.931
H -1.799 2.282 -0.337
H -3.003 1.901 -1.669

18
NCNC(=S)N[C@@H]1CO1 conformer 3, 1.11 kcal/mol
N 0.351 -2.097 -1.172
C -0.784 -1.999 -0.263
N -0.365 -1.432 0.998
C -0.018 -0.118 1.153
S -0.035 0.617 2.644
N 0.331 0.508 0.010
C 0.841 1.840 0.030
C -0.072 2.959 -0.135
O 0.751 2.486 -1.220
H 0.047 -2.401 -2.088
H 1.024 -2.767 -0.825
H -1.250 -2.958 -0.030
H -1.530 -1.364 -0.747
H -0.726 -1.841 1.842
H 0.587 -0.080 -0.778
H 1.773 1.974 0.566
H 0.202 3.929 0.254
H -1.126 2.744 -0.239

18
NCNC(=S)N[C@@H]1CO1 conformer 4, 1.73 kcal/mol
N -2.610 -1.465 1.464
C -1.742 -0.399 1.887
N -1.066 0.358 0.834
C -0.050 -0.152 0.101
S 0.593 -1.669 0.348
N 0.417 0.673 -0.869
C 1.510 0.320 -1.715
C 2.858 0.795 -1.429
O 2.015 1.429 -2.420
H -2.068 -2.164 0.972
H -3.335 -1.129 0.845
H -0.970 -0.821 2.523
H -2.314 0.327 2.461
H -1.520 1.188 0.491
H 0.196 1.656 -0.850
H 1.357 -0.591 -2.277
H 3.710 0.267 -1.833
H 3.018 1.378 -0.533